**Conformers, computed (gas phase, atoms numbered as in the SMILES, hydrogens last, from a machine-learned potential, ±0.4 kJ/mol)**

C#CCC(=S)CC#N:

| conformer | shape | energy above the lowest (kJ/mol) |
| --- | --- | --- |
| 1 | C2-C3-C4-S5 128°; C3-C4-C6-C7 -51° | 0.00 |
| 2 | C2-C3-C4-S5 -143°; C3-C4-C6-C7 -90° | 8.88 |

C#CCC(=S)CC(F)F:

| conformer | shape | energy above the lowest (kJ/mol) |
| --- | --- | --- |
| 1 | C2-C3-C4-S5 123°; C3-C4-C6-C7 -100°; C4-C6-C7-F8 179° | 0.00 |
| 2 | C2-C3-C4-S5 -134°; C3-C4-C6-C7 47°; C4-C6-C7-F8 175° | 2.94 |
| 3 | C2-C3-C4-S5 129°; C3-C4-C6-C7 -72°; C4-C6-C7-F8 64° | 5.26 |
| 4 | C2-C3-C4-S5 -136°; C3-C4-C6-C7 -95°; C4-C6-C7-F8 176° | 7.44 |
| 5 | C2-C3-C4-S5 84°; C3-C4-C6-C7 61°; C4-C6-C7-F8 -67° | 18.10 |

C#CCC(=S)C[C@H]1CO1:

| conformer | shape | energy above the lowest (kJ/mol) |
| --- | --- | --- |
| 1 | C2-C3-C4-S5 -120°; C3-C4-C6-C7 84°; C4-C6-C7-C8 -141° | 0.00 |
| 2 | C2-C3-C4-S5 122°; C3-C4-C6-C7 -84°; C4-C6-C7-C8 -36° | 2.56 |
| 3 | C2-C3-C4-S5 132°; C3-C4-C6-C7 -68°; C4-C6-C7-C8 93° | 3.72 |
| 4 | C2-C3-C4-S5 132°; C3-C4-C6-C7 -44°; C4-C6-C7-C8 -130° | 3.77 |
| 5 | C2-C3-C4-S5 -140°; C3-C4-C6-C7 57°; C4-C6-C7-C8 88° | 5.36 |